**Enthalpies of homolysis (calculated, isolated molecules, 298.15 K, machine-learned potential, ±2 kJ/mol)**

COC(=O)c1cccc(N)n1

bond	radicals formed	enthalpy of homolysis (kJ/mol)
C-H	COC(=O)c1[c]ccc(N)n1 + hydrogen atom, [H]	485
C-H	COC(=O)c1cc[c]c(N)n1 + hydrogen atom, [H]	473
C-H	COC(=O)c1c[c]cc(N)n1 + hydrogen atom, [H]	470
C-N	COC(=O)c1ccc[c]n1 + amino radical, [NH2]	441
C-C	CO[C]=O + Nc1ccc[c]n1	421
C-O	methoxy radical, C[O] + Nc1cccc([C]=O)n1	419
C-H	[CH2]OC(=O)c1cccc(N)n1 + hydrogen atom, [H]	414
N-H	COC(=O)c1cccc([NH])n1 + hydrogen atom, [H]	401
C-O	methyl radical, [CH3] + Nc1cccc(C([O])=O)n1	363

COC(=O)c1cccc(O)n1

bond	radicals formed	enthalpy of homolysis (kJ/mol)
C-H	COC(=O)c1[c]ccc(O)n1 + hydrogen atom, [H]	486
C-O	COC(=O)c1ccc[c]n1 + hydroxyl radical, [OH]	482
C-H	COC(=O)c1cc[c]c(O)n1 + hydrogen atom, [H]	481
C-H	COC(=O)c1c[c]cc(O)n1 + hydrogen atom, [H]	472
C-C	CO[C]=O + Oc1ccc[c]n1	424
C-O	methoxy radical, C[O] + O=[C]c1cccc(O)n1	421
C-H	[CH2]OC(=O)c1cccc(O)n1 + hydrogen atom, [H]	415
O-H	COC(=O)c1cccc([O])n1 + hydrogen atom, [H]	411
C-O	methyl radical, [CH3] + [O]C(=O)c1cccc(O)n1	366

COC(=O)c1cccc(OC(C)=O)n1

bond	radicals formed	enthalpy of homolysis (kJ/mol)
C-H	COC(=O)c1[c]ccc(OC(C)=O)n1 + hydrogen atom, [H]	485
C-H	COC(=O)c1cc[c]c(OC(C)=O)n1 + hydrogen atom, [H]	478
C-H	COC(=O)c1c[c]cc(OC(C)=O)n1 + hydrogen atom, [H]	473
C-C	CO[C]=O + CC(=O)Oc1ccc[c]n1	423
C-O	methoxy radical, C[O] + CC(=O)Oc1cccc([C]=O)n1	422
C-H	[CH2]OC(=O)c1cccc(OC(C)=O)n1 + hydrogen atom, [H]	415
C-H	[CH2]C(=O)Oc1cccc(C(=O)OC)n1 + hydrogen atom, [H]	413
C-O	COC(=O)c1ccc[c]n1 + CC([O])=O	411
C-C	COC(=O)c1cccc(O[C]=O)n1 + methyl radical, [CH3]	387
C-O	methyl radical, [CH3] + CC(=O)Oc1cccc(C([O])=O)n1	368
C-O	COC(=O)c1cccc([O])n1 + acetyl radical, C[C]=O	341